# Geometry and vibrations, computed (gas phase, Å, at the energy minimum)

## CCO[C@@H]1CN[C@@H]2C[C@H](C)[C@H](N)S[C@H]21, C10H20N2OS

34
C10H20N2OS
H -0.3911 2.7038 1.4999
H -1.5421 -2.3957 -0.6302
H -0.6047 -4.3290 -1.9162
C 1.3318 1.5958 0.9008
H 0.0400 2.6147 3.9599
O -0.3310 -1.7339 -2.1712
C -1.5052 -2.3917 -1.7230
C 0.7499 1.2290 -0.4464
H -1.4669 -3.7827 -3.3568
C 0.2288 1.9066 1.9185
C -0.7156 0.7190 2.1520
H 1.9770 2.4731 0.8074
H -1.5308 1.0517 2.7956
C -0.1131 -0.0208 -0.3912
C 0.9184 0.2758 -2.5533
H -0.6768 -1.1347 2.9789
H 0.4812 -0.8325 0.0376
N 1.7239 0.8269 -1.4533
H -2.3726 -4.3412 -1.9432
S -1.5941 0.2419 0.5975
C 0.8233 2.3910 3.2355
H 0.5956 1.0455 -3.2612
H 2.2939 1.6032 -1.7610
H 0.7209 -0.7261 2.2580
H -2.3865 -1.8443 -2.0784
H -1.2412 0.1014 -2.2418
H 0.1119 2.0589 -0.7930
H 1.9698 0.7785 1.2505
H 1.4707 1.6326 3.6707
C -0.3148 -0.3577 -1.8764
H 1.4669 -0.4912 -3.0952
C -1.4867 -3.7980 -2.2690
N -0.0373 -0.3673 2.8234
H 1.4067 3.2977 3.0746

Vibrational wavenumbers, cm⁻¹: 22, 66, 76, 100, 121, 170, 201, 224, 233, 242, 256, 275, 282, 290, 353, 360, 398, 414, 450, 470, 510, 576, 608, 633, 712, 818, 826, 834, 869, 872, 883, 918, 931, 946, 994, 1026, 1051, 1057, 1076, 1086, 1094, 1114, 1127, 1158, 1160, 1168, 1183, 1188, 1203, 1211, 1232, 1252, 1267, 1277, 1304, 1311, 1316, 1328, 1363, 1374, 1387, 1397, 1403, 1409, 1413, 1418, 1444, 1450, 1492, 1496, 1501, 1508, 1508, 1518, 1533, 1665, 2926, 2990, 2992, 3013, 3022, 3036, 3038, 3039, 3043, 3049, 3066, 3070, 3109, 3111, 3129, 3130, 3134, 3510, 3537, 3595
Zero-point energy: 190.1 kcal/mol
Entropy at 298.15 K (vibrations below 60 cm^-1 counted as 60): 504.6 J/(mol K)
Rotational constants (GHz): 1.014, 0.406, 0.324

## CCO[C@@H]1CN[C@@H]2CCC[C@H]2C1, C10H19NO

31
C10H19NO
H 0.3230 -2.1481 2.0866
H 0.7012 -3.6876 0.3796
H 3.4729 3.1154 -1.1228
C -1.4361 1.3024 0.9885
C -0.2660 -0.9435 -0.3736
O 0.6747 1.8074 0.0832
C -0.2963 -3.2577 0.3042
H -1.3100 -2.7843 2.2181
C -0.4019 -2.3463 -0.9457
H 0.7769 -0.7821 -0.0750
H -0.9954 -4.0897 0.2444
H -1.0755 2.3628 -0.8485
C -1.0874 -1.0502 0.9093
C -0.6569 1.5024 -0.3099
H 3.2998 1.8450 0.0946
H 0.9968 3.1730 -1.4222
C -0.5922 -2.3500 1.5257
C 1.4887 2.3105 -0.9564
H 2.6697 3.4631 0.4152
C -0.7256 0.2484 -1.1897
H -0.0800 0.2607 2.0703
H -1.3844 -2.4538 -1.4124
N -1.0363 0.1261 1.7590
H -0.1405 0.3774 -2.1018
H -2.1378 -1.1760 0.6117
H 0.3458 -2.5832 -1.7016
H -1.7661 0.1041 -1.4984
H -1.3158 2.1885 1.6100
C 2.8151 2.7092 -0.3556
H -2.4974 1.2020 0.7464
H 1.6372 1.5541 -1.7336

Vibrational wavenumbers, cm⁻¹: 30, 49, 86, 104, 169, 196, 243, 265, 305, 336, 360, 423, 451, 507, 530, 548, 621, 733, 774, 794, 823, 851, 863, 897, 909, 916, 939, 961, 987, 1006, 1028, 1056, 1100, 1122, 1128, 1136, 1148, 1162, 1167, 1188, 1192, 1215, 1230, 1260, 1281, 1287, 1307, 1309, 1325, 1330, 1341, 1356, 1365, 1375, 1386, 1403, 1406, 1413, 1440, 1476, 1491, 1492, 1494, 1496, 1502, 1508, 1521, 1533, 2974, 2980, 2987, 3005, 3021, 3028, 3034, 3038, 3042, 3049, 3065, 3075, 3090, 3104, 3104, 3119, 3128, 3135, 3494
Zero-point energy: 178.9 kcal/mol
Entropy at 298.15 K (vibrations below 60 cm^-1 counted as 60): 448.1 J/(mol K)
Rotational constants (GHz): 1.563, 0.585, 0.527

## CCO[C@@H]1CN[C@H]2CCC[C@@H]2C1, C10H19NO

31
C10H19NO
H -0.8590 -1.8505 -0.9736
H 0.6796 -1.1286 -2.7420
C 0.0179 -2.3267 1.4365
C -1.1723 4.4701 0.4405
H 1.9925 -2.8794 -0.8332
H 0.6220 -3.7229 -1.5545
H -1.3882 0.0225 0.6410
O -0.6357 2.3233 -0.3966
H -0.5248 2.7923 1.6172
H 0.4251 -2.2723 2.4450
H 0.3618 1.1946 -2.4874
H -2.2287 4.2116 0.4806
C 0.5319 -3.5620 0.6491
H -0.9629 5.2005 1.2208
C 0.1384 1.1375 -0.3614
C 0.4219 -1.1400 0.5691
H 1.3897 -4.0171 1.1409
N 0.7461 -0.7477 -1.8072
C -0.0112 0.5004 -1.7363
C 0.9162 -3.0407 -0.7576
H -0.2396 -4.3274 0.5864
H 0.7418 3.4864 0.5966
H 1.1956 1.3930 -0.2115
C 0.2263 -1.6896 -0.8346
H -0.1264 0.6073 1.7283
H -1.0868 0.3526 -1.9146
C -0.3252 3.2364 0.6369
H -1.0699 -2.3580 1.5256
H 1.4985 -0.9665 0.6816
C -0.3094 0.1780 0.7416
H -0.9651 4.9229 -0.5270

Vibrational wavenumbers, cm⁻¹: 44, 60, 84, 102, 172, 182, 246, 280, 290, 304, 353, 385, 476, 480, 526, 531, 608, 655, 770, 799, 824, 840, 894, 901, 914, 916, 955, 978, 1009, 1048, 1051, 1060, 1102, 1105, 1142, 1148, 1162, 1174, 1181, 1188, 1197, 1212, 1235, 1265, 1267, 1284, 1303, 1308, 1320, 1324, 1327, 1335, 1367, 1386, 1390, 1406, 1409, 1426, 1443, 1482, 1492, 1492, 1496, 1502, 1509, 1510, 1522, 1534, 2892, 2956, 2985, 2990, 3007, 3022, 3029, 3042, 3048, 3050, 3068, 3079, 3091, 3099, 3100, 3118, 3128, 3134, 3524
Zero-point energy: 178.8 kcal/mol
Entropy at 298.15 K (vibrations below 60 cm^-1 counted as 60): 451.0 J/(mol K)
Rotational constants (GHz): 2.312, 0.463, 0.402

## CCO[C@@H]1CN[C@@H]2COCC[C@@H]21, C9H17NO2

29
C9H17NO2
H -1.6031 -0.7908 -2.3337
O 2.1737 -0.5603 1.9300
H 2.1625 1.9794 -1.6245
C 1.7214 1.0375 0.1583
H -1.0749 0.2740 2.0903
H 1.8925 -1.0903 -0.0515
C -2.8759 -1.4594 -0.7191
O -0.5418 -0.7954 -0.5561
C -0.5280 0.6216 -0.5702
H 0.7457 -1.0752 3.2556
H 0.0144 2.2050 0.6910
H -0.0812 2.1902 -1.9735
H -3.6022 -1.9345 -1.3785
N 1.6728 1.1582 -1.3078
C 0.2626 1.1417 0.6266
H 2.3195 1.8376 0.5986
C -0.0098 0.4935 1.9832
H 0.4225 -1.5869 1.5854
H 3.4176 -0.2798 0.3568
H 0.1331 0.5681 -2.6429
C -1.5268 -1.3636 -1.4046
H 0.2568 1.2071 2.7652
H -2.7913 -2.0530 0.1894
H -1.5544 1.0013 -0.5641
C 0.8006 -0.7745 2.2109
H -3.2588 -0.4752 -0.4517
H -1.1629 -2.3570 -1.6624
C 0.2689 1.1774 -1.7493
C 2.3464 -0.2968 0.5488

Vibrational wavenumbers, cm⁻¹: 55, 68, 96, 122, 169, 209, 227, 292, 319, 364, 391, 435, 456, 471, 504, 599, 634, 742, 801, 805, 832, 855, 876, 906, 922, 962, 989, 1015, 1026, 1046, 1072, 1086, 1111, 1126, 1138, 1150, 1157, 1177, 1205, 1231, 1245, 1272, 1285, 1297, 1320, 1335, 1346, 1358, 1363, 1377, 1384, 1395, 1409, 1419, 1421, 1426, 1451, 1478, 1496, 1501, 1502, 1513, 1515, 1520, 3004, 3017, 3021, 3030, 3032, 3035, 3038, 3042, 3052, 3076, 3078, 3092, 3107, 3112, 3119, 3129, 3582
Zero-point energy: 164.2 kcal/mol
Entropy at 298.15 K (vibrations below 60 cm^-1 counted as 60): 440.1 J/(mol K)
Rotational constants (GHz): 1.322, 0.800, 0.618

## CCO[C@@H]1CN[C@@H]2COCC[C@H]21, C9H17NO2

29
C9H17NO2
H 1.8039 -3.2032 -1.4992
H -1.6116 -1.2704 1.4432
C 1.5166 0.9306 -0.7047
C -0.0681 -0.7352 0.0123
H 0.7430 0.7699 1.3461
H -0.7886 -0.6592 -0.8131
C -0.4773 2.8635 0.6391
H -1.5724 4.6982 0.8405
C -0.6495 -1.6360 1.0805
H 0.1893 -2.6194 -1.9641
H -0.1611 2.8156 1.6879
C 0.9086 -2.7039 -1.1368
O -0.7394 1.5562 0.1657
H -2.5415 3.2383 1.0831
H 1.9353 -1.4663 0.2393
H 0.0320 -1.7070 1.9315
H 1.2755 1.7580 -1.3699
H -2.0520 3.7109 -0.5460
H 1.1122 -0.2889 -2.2875
H 0.3415 3.3163 0.0691
H 2.4447 1.1697 -0.1856
H -1.1434 -3.7529 1.1837
C -0.8274 -3.0151 0.4498
N 1.7186 -0.3165 -1.4740
C 1.2019 -1.3379 -0.5654
C -1.7387 3.6790 0.4955
C 0.3637 0.6869 0.3195
O 0.3774 -3.5236 -0.1059
H -1.5931 -2.9576 -0.3347

Vibrational wavenumbers, cm⁻¹: 43, 73, 99, 123, 181, 214, 247, 262, 318, 332, 357, 418, 478, 486, 505, 549, 646, 686, 814, 825, 832, 880, 908, 920, 953, 981, 992, 1008, 1032, 1064, 1104, 1118, 1134, 1143, 1160, 1172, 1178, 1190, 1195, 1208, 1243, 1268, 1278, 1303, 1312, 1318, 1337, 1343, 1350, 1375, 1384, 1399, 1405, 1422, 1424, 1451, 1466, 1487, 1492, 1495, 1502, 1509, 1510, 1534, 2968, 2980, 2983, 2987, 2993, 3014, 3020, 3037, 3050, 3055, 3090, 3113, 3113, 3117, 3131, 3135, 3483
Zero-point energy: 164.0 kcal/mol
Entropy at 298.15 K (vibrations below 60 cm^-1 counted as 60): 441.5 J/(mol K)
Rotational constants (GHz): 1.878, 0.532, 0.441

## CCO[C@@H]1CN[C@H]2COCC[C@H]21, C9H17NO2

29
C9H17NO2
H 2.0148 1.8247 2.8847
C -1.6071 1.1612 -0.4977
C 1.9030 1.3821 1.8973
H 2.8558 1.3234 -0.5125
C 0.3976 0.1026 0.3478
H -1.2434 -4.4548 -1.3233
H -1.8362 -2.6647 0.3118
C 0.5857 0.6400 1.7666
H -2.3335 -3.2725 -2.0613
H 0.8334 0.7327 -1.6712
H 1.0128 -0.7877 0.2024
H -1.6129 -0.5033 0.9555
H 2.0688 2.8384 -1.0064
N -0.4603 2.0560 -0.7066
H -0.1101 -2.6340 -0.0644
C 0.7215 1.1933 -0.6858
H 0.5385 -0.1783 2.4880
H -0.6086 -3.2330 -2.4340
H -2.0986 0.9480 -1.4464
C -1.0770 -0.1821 0.0543
H -0.2232 1.3319 2.0164
H -2.3356 1.6234 0.1660
H -0.3843 2.6947 0.0755
C 1.9809 1.9670 -0.3606
C -1.3380 -3.4196 -1.6482
C -1.1088 -2.4819 -0.4880
H 2.7444 0.6967 1.7281
O 1.9736 2.4524 0.9711
O -1.2531 -1.1566 -0.9591

Vibrational wavenumbers, cm⁻¹: 40, 57, 102, 156, 185, 193, 236, 256, 300, 317, 389, 426, 450, 517, 540, 650, 705, 752, 807, 823, 836, 861, 888, 907, 931, 941, 978, 1030, 1042, 1053, 1065, 1078, 1100, 1136, 1146, 1160, 1169, 1186, 1193, 1226, 1244, 1257, 1275, 1300, 1308, 1331, 1332, 1348, 1355, 1369, 1388, 1389, 1398, 1410, 1421, 1443, 1481, 1485, 1492, 1495, 1504, 1509, 1510, 1533, 2978, 2985, 2995, 2997, 3020, 3030, 3038, 3049, 3059, 3062, 3080, 3108, 3112, 3113, 3129, 3136, 3519
Zero-point energy: 164.1 kcal/mol
Entropy at 298.15 K (vibrations below 60 cm^-1 counted as 60): 440.1 J/(mol K)
Rotational constants (GHz): 1.859, 0.549, 0.505